**Bond lengths and angles, calculated (isolated molecules, atoms numbered as in the SMILES, hydrogens last)**

**O[C@H](/C=C\OC(F)(F)F)C1CCC1**

bond: length (Å)
O1-C2: 1.426
C2-C3: 1.498
C3=C4: 1.326
C4-O5: 1.391
O5-C6: 1.346
C6-F7: 1.335
C6-F8: 1.334
C6-F9: 1.317
C2-C10: 1.509
C10-C11: 1.544
C11-C12: 1.545
C12-C13: 1.546
C13-C10: 1.544

angle: value (degrees)
O1-C2-C3: 110.6
O1-C2-C10: 106.8
C3-C2-C10: 111.0
C2-C3-C4: 125.6
C3-C4-O5: 120.2
C4-O5-C6: 115.5
O5-C6-F7: 112.3
O5-C6-F8: 112.2
O5-C6-F9: 108.0
F7-C6-F8: 106.9
F7-C6-F9: 108.7
F8-C6-F9: 108.7
C2-C10-C11: 118.2
C2-C10-C13: 117.7

**O[C@H](/C=C/OC(F)(F)F)[C@H]1CO1**

bond: length (Å)
O1-C2: 1.415
C2-C3: 1.493
C3=C4: 1.324
C4-O5: 1.387
O5-C6: 1.346
C6-F7: 1.318
C6-F8: 1.334
C6-F9: 1.333
C2-C10: 1.504
C10-C11: 1.459
C11-O12: 1.432
O12-C10: 1.431

angle: value (degrees)
O1-C2-C3: 109.1
O1-C2-C10: 109.9
C3-C2-C10: 111.0
C2-C3-C4: 122.4
C3-C4-O5: 119.1
C4-O5-C6: 115.4
O5-C6-F7: 107.9
O5-C6-F8: 112.2
O5-C6-F9: 112.3
F7-C6-F8: 108.7
F7-C6-F9: 108.7
F8-C6-F9: 106.9
C2-C10-C11: 121.0
C2-C10-O12: 113.8

**O[C@H](/C=C\OC(F)(F)F)[C@@H]1CO1**

bond: length (Å)
O1-C2: 1.411
C2-C3: 1.495
C3=C4: 1.325
C4-O5: 1.390
O5-C6: 1.348
C6-F7: 1.335
C6-F8: 1.316
C6-F9: 1.332
C2-C10: 1.515
C10-C11: 1.458
C11-O12: 1.440
O12-C10: 1.428

angle: value (degrees)
O1-C2-C3: 107.8
O1-C2-C10: 110.6
C3-C2-C10: 110.4
C2-C3-C4: 124.7
C3-C4-O5: 119.7
C4-O5-C6: 115.5
O5-C6-F7: 112.1
O5-C6-F8: 108.0
O5-C6-F9: 112.2
F7-C6-F8: 108.7
F7-C6-F9: 107.0
F8-C6-F9: 108.9
C2-C10-C11: 121.1
C2-C10-O12: 114.3

**O[C@H](/C=C\OC(F)(F)F)c1cccs1**

bond: length (Å)
O1-C2: 1.422
C2-C3: 1.498
C3=C4: 1.324
C4-O5: 1.390
O5-C6: 1.347
C6-F7: 1.318
C6-F8: 1.334
C6-F9: 1.333
C2-C10: 1.502
C10:C11: 1.367
C11:C12: 1.422
C12:C13: 1.365
C13:S14: 1.713
S14:C10: 1.721

angle: value (degrees)
O1-C2-C3: 105.9
O1-C2-C10: 112.0
C3-C2-C10: 111.5
C2-C3-C4: 124.5
C3-C4-O5: 119.8
C4-O5-C6: 115.5
O5-C6-F7: 107.9
O5-C6-F8: 112.2
O5-C6-F9: 112.2
F7-C6-F8: 108.7
F7-C6-F9: 108.8
F8-C6-F9: 107.0
C2-C10-C11: 127.4
C2-C10-S14: 121.3

**O[C@H](/C=C\Oc1ccccc1)C(F)(F)F**

bond: length (Å)
O1-C2: 1.411
C2-C3: 1.490
C3=C4: 1.330
C4-O5: 1.363
O5-C6: 1.377
C6:C7: 1.390
C7:C8: 1.387
C8:C9: 1.393
C9:C10: 1.388
C10:C11: 1.393
C2-C12: 1.524
C12-F13: 1.331
C12-F14: 1.345
C12-F15: 1.332
C11:C6: 1.389

angle: value (degrees)
O1-C2-C3: 108.1
O1-C2-C12: 109.5
C3-C2-C12: 111.1
C2-C3-C4: 123.4
C3-C4-O5: 121.4
C4-O5-C6: 117.2
O5-C6-C7: 116.3
O5-C6-C11: 122.5
C7-C6-C11: 121.1
C6-C7-C8: 119.3
C7-C8-C9: 120.4
C8-C9-C10: 119.6
C9-C10-C11: 120.6
C10-C11-C6: 119.0

**O[C@H](/C=C/Oc1ccccc1)CCl**

bond: length (Å)
O1-C2: 1.412
C2-C3: 1.495
C3=C4: 1.329
C4-O5: 1.366
O5-C6: 1.374
C6:C7: 1.391
C7:C8: 1.387
C8:C9: 1.393
C9:C10: 1.388
C10:C11: 1.393
C2-C12: 1.520
C12-Cl13: 1.791
C11:C6: 1.390

angle: value (degrees)
O1-C2-C3: 109.3
O1-C2-C12: 110.8
C3-C2-C12: 109.3
C2-C3-C4: 122.5
C3-C4-O5: 120.7
C4-O5-C6: 117.1
O5-C6-C7: 116.3
O5-C6-C11: 122.9
C7-C6-C11: 120.8
C6-C7-C8: 119.5
C7-C8-C9: 120.4
C8-C9-C10: 119.5
C9-C10-C11: 120.7
C10-C11-C6: 119.0